Computed enthalpies of homolysis (isolated molecules, 298.15 K, from a machine-learned potential, ±0.02 eV)

**CC(=O)OC=CN(C)Cc1cccs1**

bond: radicals formed; enthalpy of homolysis (eV)
C-C: [CH3] + CN(C=CO[C]=O)Cc1cccs1; 4.112
C-O: C[C]=O + CN(C=C[O])Cc1cccs1; 2.642
C-O: CC([O])=O + [CH]=CN(C)Cc1cccs1; 4.326
C-N: [CH]=COC(C)=O + C[N]Cc1cccs1; 4.190
C-N: CC(=O)OC=C[N]Cc1cccs1 + [CH3]; 2.888
C-N: C[N]C=COC(C)=O + [CH2]c1cccs1; 2.236
C-C: [CH2]N(C)C=COC(C)=O + [c]1cccs1; 4.295
C-H: [CH2]C(=O)OC=CN(C)Cc1cccs1 + [H]; 4.247
C-H: CC(=O)O[C]=CN(C)Cc1cccs1 + [H]; 4.918
C-H: CC(=O)OC=[C]N(C)Cc1cccs1 + [H]; 4.587
C-H: [CH2]N(C=COC(C)=O)Cc1cccs1 + [H]; 4.007
C-H: CC(=O)OC=CN(C)[CH]c1cccs1 + [H]; 3.551
C-H: CC(=O)OC=CN(C)Cc1[c]ccs1 + [H]; 4.999
C-H: CC(=O)OC=CN(C)Cc1c[c]cs1 + [H]; 5.005
C-H: CC(=O)OC=CN(C)Cc1cc[c]s1 + [H]; 5.093

**CC(=O)OCN(C)C=CF**

C-C: [CH3] + CN(C=CF)CO[C]=O; 4.058
C-O: C[C]=O + CN(C=CF)C[O]; 4.348
C-O: CC([O])=O + [CH2]N(C)C=CF; 3.650
C-N: [CH2]OC(C)=O + C[N]C=CF; 3.036
C-N: CC(=O)OC[N]C=CF + [CH3]; 3.023
C-N: C[N]COC(C)=O + [CH]=CF; 4.241
C-F: [CH]=CN(C)COC(C)=O + [F]; 5.231
C-H: [CH2]C(=O)OCN(C)C=CF + [H]; 4.278
C-H: CC(=O)O[CH]N(C)C=CF + [H]; 4.187
C-H: [CH2]N(C=CF)COC(C)=O + [H]; 4.066
C-H: CC(=O)OCN(C)[C]=CF + [H]; 4.670
C-H: CC(=O)OCN(C)C=[C]F + [H]; 4.931

**CC(C)C=CN(C)CCl**

C-C: [CH3] + C[CH]C=CN(C)CCl; 3.185
C-C: C[CH]C + [CH]=CN(C)CCl; 4.342
C-N: [CH]=CC(C)C + C[N]CCl; 4.303
C-N: CC(C)C=C[N]CCl + [CH3]; 3.157
C-N: C[N]C=CC(C)C + [CH2]Cl; 3.085
C-Cl: [CH2]N(C)C=CC(C)C + [Cl]; 3.444
C-H: [CH2]C(C)C=CN(C)CCl + [H]; 4.419
C-H: C[C](C)C=CN(C)CCl + [H]; 3.575
C-H: CC(C)[C]=CN(C)CCl + [H]; 4.758
C-H: CC(C)C=[C]N(C)CCl + [H]; 4.716
C-H: [CH2]N(C=CC(C)C)CCl + [H]; 4.102
C-H: CC(C)C=CN(C)[CH]Cl + [H]; 4.122

**CC(C)C=CN(C)CS**

C-C: [CH3] + C[CH]C=CN(C)CS; 3.141
C-C: C[CH]C + [CH]=CN(C)CS; 4.301
C-N: [CH]=CC(C)C + C[N]CS; 4.172
C-N: CC(C)C=C[N]CS + [CH3]; 2.984
C-N: C[N]C=CC(C)C + [CH2]S; 2.754
C-S: [CH2]N(C)C=CC(C)C + [SH]; 2.900
C-H: [CH2]C(C)C=CN(C)CS + [H]; 4.411
C-H: C[C](C)C=CN(C)CS + [H]; 3.549
C-H: CC(C)[C]=CN(C)CS + [H]; 4.723
C-H: CC(C)C=[C]N(C)CS + [H]; 4.624
C-H: [CH2]N(C=CC(C)C)CS + [H]; 4.029
C-H: CC(C)C=CN(C)[CH]S + [H]; 3.895
S-H: CC(C)C=CN(C)C[S] + [H]; 3.791